Computed conformers (gas phase, atoms numbered as in the SMILES, hydrogens last, machine-learned potential, ±0.4 kJ/mol)

CC[C@@]1([C@H](C)c2nnsn2)CCCS[C@H]1NC(C)=O

| conformer | shape | ΔE (kJ/mol) |
| --- | --- | --- |
| 1 | C1-C2-C3-C4 -87°; C2-C3-C4-C5 175°; C3-C4-C6-N7 -98°; S14-C15-N16-C17 -117°; C15-N16-C17-C18 173°; C2 on C3 axial; C4 on C3 equatorial; N16 on C15 equatorial | 0.00 |
| 2 | C1-C2-C3-C4 -67°; C2-C3-C4-C5 -31°; C3-C4-C6-N7 120°; S14-C15-N16-C17 -98°; C15-N16-C17-C18 174°; C2 on C3 axial; C4 on C3 equatorial; N16 on C15 equatorial | 6.64 |
| 3 | C1-C2-C3-C4 -152°; C2-C3-C4-C5 76°; C3-C4-C6-N7 98°; S14-C15-N16-C17 -123°; C15-N16-C17-C18 175°; C2 on C3 equatorial; C4 on C3 axial; N16 on C15 axial | 8.86 |
| 4 | C1-C2-C3-C4 -63°; C2-C3-C4-C5 77°; C3-C4-C6-N7 59°; S14-C15-N16-C17 -101°; C15-N16-C17-C18 172°; C2 on C3 axial; C4 on C3 equatorial; N16 on C15 equatorial | 12.53 |
| 5 | C1-C2-C3-C4 84°; C2-C3-C4-C5 -34°; C3-C4-C6-N7 120°; S14-C15-N16-C17 -100°; C15-N16-C17-C18 -179°; C2 on C3 axial; C4 on C3 equatorial; N16 on C15 equatorial | 14.72 |

CN(Cc1ccco1)C(=O)CC1CCC1

| conformer | shape | ΔE (kJ/mol) |
| --- | --- | --- |
| 1 | C1-N2-C3-C4 -75°; N2-C3-C4-C5 -90°; C1-N2-C9-O10 167°; N2-C9-C11-C12 -179°; C9-C11-C12-C13 -70° | 0.00 |
| 2 | C1-N2-C3-C4 75°; N2-C3-C4-C5 88°; C1-N2-C9-O10 -165°; N2-C9-C11-C12 173°; C9-C11-C12-C13 -176° | 0.01 |
| 3 | C1-N2-C3-C4 76°; N2-C3-C4-C5 89°; C1-N2-C9-O10 -167°; N2-C9-C11-C12 177°; C9-C11-C12-C13 71° | 0.12 |
| 4 | C1-N2-C3-C4 -80°; N2-C3-C4-C5 -87°; C1-N2-C9-O10 168°; N2-C9-C11-C12 83°; C9-C11-C12-C13 59° | 0.40 |
| 5 | C1-N2-C3-C4 80°; N2-C3-C4-C5 10°; C1-N2-C9-O10 5°; N2-C9-C11-C12 -176°; C9-C11-C12-C13 70° | 1.57 |

CC(C)[C@@H](C)[C@@]1(Sc2noc(Cl)c2C(=O)CC(=O)O)CNOC1

| conformer | shape | ΔE (kJ/mol) |
| --- | --- | --- |
| 1 | C1-C2-C4-C5 -69°; C2-C4-C6-S7 40°; C4-C6-S7-C8 67°; C6-S7-C8-N9 -81°; C11-C13-C14-O15 161° | 0.00 |
| 2 | C1-C2-C4-C5 -56°; C2-C4-C6-S7 162°; C4-C6-S7-C8 175°; C6-S7-C8-N9 -3°; C11-C13-C14-O15 -1° | 1.34 |
| 3 | C1-C2-C4-C5 -67°; C2-C4-C6-S7 -82°; C4-C6-S7-C8 177°; C6-S7-C8-N9 -5°; C11-C13-C14-O15 -2°; hydrogen bond O19-H···O15 1.72 Å; hydrogen bond N21-H···N9 2.24 Å | 3.21 |
| 4 | C1-C2-C4-C5 80°; C2-C4-C6-S7 51°; C4-C6-S7-C8 -88°; C6-S7-C8-N9 -4°; C11-C13-C14-O15 1° | 7.49 |
| 5 | C1-C2-C4-C5 163°; C2-C4-C6-S7 172°; C4-C6-S7-C8 -85°; C6-S7-C8-N9 43°; C11-C13-C14-O15 24°; hydrogen bond N21-H···O18 2.29 Å | 8.94 |